**Effects of one substituent, calculated (gas phase, 298.15 K, ±0.03 eV)**

Bond dissociation enthalpy

substituent: molecule, product, bond dissociation enthalpy (eV)
formyl: NC(=O)c1cccc(C(=O)NCC=O)c1, NC(=O)c1cccc(C(=O)N[CH]C=O)c1 + [H], 3.473
aminomethyl: NCCNC(=O)c1cccc(C(N)=O)c1, NC[CH]NC(=O)c1cccc(C(N)=O)c1 + [H], 3.977
cyclopropyl: NC(=O)c1cccc(C(=O)NCC2CC2)c1, NC(=O)c1cccc(C(=O)N[CH]C2CC2)c1 + [H], 4.023
methylsulfonyl: CS(=O)(=O)CNC(=O)c1cccc(C(N)=O)c1, CS(=O)(=O)[CH]NC(=O)c1cccc(C(N)=O)c1 + [H], 4.037
isopropyl: CC(C)CNC(=O)c1cccc(C(N)=O)c1, CC(C)[CH]NC(=O)c1cccc(C(N)=O)c1 + [H], 4.060

Proton affinity

substituent: molecule, product, proton affinity (eV)
cyano: CS(=O)(=O)c1cncc(C#N)c1, CS(=O)(=O)c1c[nH+]cc(C#N)c1, 8.780
methylsulfonyl: CS(=O)(=O)c1cncc(S(C)(=O)=O)c1, CS(=O)(=O)c1c[nH+]cc(S(C)(=O)=O)c1, 9.011
formyl: CS(=O)(=O)c1cncc(C=O)c1, CS(=O)(=O)c1c[nH+]cc(C=O)c1, 9.070
ethyl: CCc1cncc(S(C)(=O)=O)c1, CCc1c[nH+]cc(S(C)(=O)=O)c1, 9.462
benzyl: CS(=O)(=O)c1cncc(Cc2ccccc2)c1, CS(=O)(=O)c1c[nH+]cc(Cc2ccccc2)c1, 9.549